Deprotonation enthalpies, computed (isolated molecules, 298.15 K, from a machine-learned potential, ±0.6 kcal/mol)

COC(=O)c1ccc2cc(O)oc2c1

ion formed	atom	deprotonation enthalpy (kcal/mol)
COC(=O)c1ccc2cc([O-])oc2c1	O	319.6

COC(=O)c1ccc2cc(S)oc2c1

ion formed	atom	deprotonation enthalpy (kcal/mol)
COC(=O)c1ccc2cc([S-])oc2c1	S	321.6